Distorted molecules: calculated positions (Å) and forces (eV/Å, ±0.009); atoms in the order of the SMILES, hydrogens last

**C#CC/C=C/C=C\N(C)C**

Energy above the relaxed shape: 0.30 eV

atom x y z Fx Fy Fz
C1 3.28 -1.43 -1.20 -1.80 -0.91 -0.88
C2 2.25 -1.90 -1.68 1.37 0.20 0.73
C3 1.02 -2.50 -2.21 0.24 2.74 -0.35
C4 -0.23 -1.76 -1.72 0.46 -0.56 0.11
C5 -0.23 -0.78 -0.80 -1.07 -0.60 -0.87
C6 -1.47 -0.19 -0.34 -1.41 -0.13 -0.17
C7 -1.74 0.85 0.51 -0.25 -0.40 0.10
N8 -0.89 1.70 1.18 -1.07 0.14 -0.92
C9 0.50 1.58 1.03 1.84 1.60 0.48
C10 -1.35 2.15 2.46 0.09 0.35 0.69
H11 4.21 -1.12 -0.83 0.27 0.23 0.14
H12 0.99 -3.53 -1.99 -0.13 -1.33 0.32
H13 1.09 -2.38 -3.31 -0.21 -0.28 0.22
H14 -1.16 -2.14 -2.12 -0.14 0.07 0.01
H15 0.70 -0.44 -0.45 0.98 0.34 0.48
H16 -2.41 -0.66 -0.74 1.17 0.52 0.34
H17 -2.79 1.04 0.72 0.46 -0.06 -0.13
H18 0.99 2.49 1.52 -0.54 -1.20 -0.58
H19 0.82 1.58 -0.02 -0.32 -0.02 0.15
H20 0.91 0.69 1.50 0.21 -0.36 0.20
H21 -0.86 3.14 2.71 -0.32 -1.09 0.02
H22 -1.15 1.36 3.23 -0.05 0.82 -0.13
H23 -2.43 2.32 2.43 0.23 -0.07 0.02

**O=[N+]([O-])/C=C/c1ccncc1**

Energy above the relaxed shape: 0.34 eV

atom x y z Fx Fy Fz
O1 2.71 -1.03 2.58 0.08 0.28 1.12
N2 2.82 -1.35 1.43 -0.79 0.16 -0.45
O3 3.73 -2.00 0.95 0.84 -0.49 -0.29
C4 1.79 -0.95 0.50 0.25 -0.63 -2.33
C5 0.73 -0.24 0.88 0.28 0.19 0.86
C6 -0.35 0.21 0.01 -0.36 0.20 0.80
C7 -0.51 -0.14 -1.29 1.49 -1.48 -2.57
C8 -1.57 0.34 -2.08 0.96 0.43 3.22
N9 -2.48 1.15 -1.57 -0.98 1.06 0.91
C10 -2.36 1.51 -0.27 0.01 -0.60 -0.01
C11 -1.33 1.04 0.55 -0.08 0.77 1.15
H12 2.02 -1.32 -0.55 -0.35 0.57 1.64
H13 0.70 0.04 1.94 -0.13 -0.11 -0.58
H14 0.26 -0.80 -1.79 -1.13 0.81 0.66
H15 -1.70 0.09 -3.06 -0.11 -0.74 -2.35
H16 -3.14 2.13 0.19 0.30 -0.15 -0.58
H17 -1.25 1.35 1.63 -0.27 -0.25 -1.20

**C=C[C@@H](CF)C[C@H](C=C)CN**

Energy above the relaxed shape: 1.04 eV

atom x y z Fx Fy Fz
C1 -1.80 -2.22 0.95 -3.91 -1.16 -0.55
C2 -1.02 -2.02 -0.11 -0.41 -0.12 -0.12
C3 0.42 -1.60 -0.02 0.02 0.03 0.05
C4 1.32 -2.67 -0.60 0.01 -0.02 -0.01
F5 1.04 -2.87 -1.95 0.00 0.00 0.02
C6 0.68 -0.27 -0.73 -0.02 0.01 0.00
C7 -0.19 0.91 -0.25 0.01 0.00 0.01
C8 0.03 2.07 -1.18 -0.01 -0.02 0.00
C9 0.69 3.19 -0.91 0.00 0.02 0.01
C10 0.07 1.24 1.22 -0.02 0.01 -0.01
N11 -0.82 2.24 1.81 0.02 0.01 0.00
H12 -3.14 -2.62 0.80 4.56 1.36 0.52
H13 -1.43 -2.09 1.96 -0.28 -0.08 0.06
H14 -1.42 -2.15 -1.11 0.03 0.01 0.00
H15 0.70 -1.52 1.03 0.02 0.00 0.02
H16 1.18 -3.63 -0.10 -0.01 0.00 0.00
H17 2.37 -2.38 -0.54 -0.01 0.00 0.00
H18 1.73 0.01 -0.61 0.00 -0.01 0.01
H19 0.52 -0.41 -1.80 0.00 -0.01 -0.01
H20 -1.24 0.60 -0.34 -0.01 0.00 0.00
H21 -0.36 1.93 -2.18 0.00 0.00 -0.01
H22 0.82 3.95 -1.66 0.00 0.00 0.00
H23 1.12 3.39 0.07 0.00 -0.01 -0.01
H24 -0.03 0.34 1.81 0.00 -0.01 0.01
H25 1.10 1.58 1.34 0.01 0.01 0.00
H26 -0.88 3.05 1.21 0.00 -0.01 0.00
H27 -1.76 1.86 1.87 -0.02 -0.01 -0.01